Conformers of CS[C@H](NC1CC1)C(=O)O, computed (gas phase, atoms numbered as in the SMILES, hydrogens last, ±0.1 kcal/mol)

| conformer | shape | relative energy (kcal/mol) |
| --- | --- | --- |
| 1 | C1-S2-C3-N4 53°; S2-C3-N4-C5 54°; C3-N4-C5-C6 84°; S2-C3-C8-O9 90°; C3-C8-O10-H21 176° | 0.00 |
| 2 | C1-S2-C3-N4 -162°; S2-C3-N4-C5 65°; C3-N4-C5-C6 151°; S2-C3-C8-O9 -88°; C3-C8-O10-H21 -176° | 1.96 |
| 3 | C1-S2-C3-N4 55°; S2-C3-N4-C5 168°; C3-N4-C5-C6 -153°; S2-C3-C8-O9 93°; C3-C8-O10-H21 176° | 2.30 |
| 4 | C1-S2-C3-N4 76°; S2-C3-N4-C5 144°; C3-N4-C5-C6 86°; S2-C3-C8-O9 -75°; C3-C8-O10-H21 6°; hydrogen bond O10-H···N4 1.92 Å | 2.65 |
| 5 | C1-S2-C3-N4 61°; S2-C3-N4-C5 168°; C3-N4-C5-C6 94°; S2-C3-C8-O9 83°; C3-C8-O10-H21 176° | 2.73 |